**Conformers (calculated, isolated molecules, atoms numbered as in the SMILES, hydrogens last, from a machine-learned potential, ±0.4 kJ/mol)**

**N/C=C(\O)CBr**

conformer  shape                                                    energy above the lowest (kJ/mol)
1          H7-N1-C2-C3 149°; C2-C3-O4-H10 -145°; C2-C3-C5-Br6 122°  0.0
2          H7-N1-C2-C3 -45°; C2-C3-O4-H10 -34°; C2-C3-C5-Br6 109°   11.1

**CS[C@@H]1O[C@@H]2CSCCCC[C@@]2(N(C)C)[C@@H](Br)C[C@@H]1C(F)F**

conformer  shape                                                         energy above the lowest (kJ/mol)
1          C1-S2-C3-O4 -63°; C11-C12-N13-C14 176°; C18-C19-C20-F21 35°   0.0
2          C1-S2-C3-O4 41°; C11-C12-N13-C14 -163°; C18-C19-C20-F21 -60°  4.6
3          C1-S2-C3-O4 -176°; C11-C12-N13-C14 176°; C18-C19-C20-F21 28°  12.6
4          C1-S2-C3-O4 47°; C11-C12-N13-C14 -162°; C18-C19-C20-F21 43°   15.6
5          C1-S2-C3-O4 -61°; C11-C12-N13-C14 174°; C18-C19-C20-F21 177°  16.0

**CS[C@@H]1O[C@@H]2CSCCCC[C@@]2(N(C)C)[C@H](Br)C[C@H]1C(F)F**

conformer  shape                                                           energy above the lowest (kJ/mol)
1          C1-S2-C3-O4 -67°; C11-C12-N13-C14 -164°; C18-C19-C20-F21 60°    0.0
2          C1-S2-C3-O4 57°; C11-C12-N13-C14 -163°; C18-C19-C20-F21 59°     2.1
3          C1-S2-C3-O4 -64°; C11-C12-N13-C14 -77°; C18-C19-C20-F21 -43°    10.3
4          C1-S2-C3-O4 -130°; C11-C12-N13-C14 -76°; C18-C19-C20-F21 67°    12.5
5          C1-S2-C3-O4 -62°; C11-C12-N13-C14 -164°; C18-C19-C20-F21 -171°  14.1

**CS[C@@H]1O[C@H]2CSCCCC[C@@]2(N(C)C)[C@@H](Br)C[C@@H]1C(F)F**

conformer  shape                                                        energy above the lowest (kJ/mol)
1          C1-S2-C3-O4 -71°; C11-C12-N13-C14 -86°; C18-C19-C20-F21 59°  0.0
2          C1-S2-C3-O4 -65°; C11-C12-N13-C14 36°; C18-C19-C20-F21 177°  17.3
3          C1-S2-C3-O4 -67°; C11-C12-N13-C14 57°; C18-C19-C20-F21 -70°  17.5
4          C1-S2-C3-O4 46°; C11-C12-N13-C14 36°; C18-C19-C20-F21 177°   24.6

**O=C(COC(F)(F)F)[C@@H]1CO1**

conformer  shape                                                                    energy above the lowest (kJ/mol)
1          O1-C2-C3-O4 9°; C2-C3-O4-C5 94°; C3-O4-C5-F6 -53°; O1-C2-C9-C10 -124°    0.0
2          O1-C2-C3-O4 9°; C2-C3-O4-C5 -178°; C3-O4-C5-F6 -59°; O1-C2-C9-C10 -122°  0.8
3          O1-C2-C3-O4 5°; C2-C3-O4-C5 131°; C3-O4-C5-F6 -60°; O1-C2-C9-C10 -121°   3.5
4          O1-C2-C3-O4 132°; C2-C3-O4-C5 -82°; C3-O4-C5-F6 58°; O1-C2-C9-C10 -138°  4.0
5          O1-C2-C3-O4 -127°; C2-C3-O4-C5 71°; C3-O4-C5-F6 57°; O1-C2-C9-C10 -108°  11.0

**CC(=O)CNC(=O)[C@@H](CC(N)=O)[N+](=O)[O-]**

conformer  shape                                                                                                                         energy above the lowest (kJ/mol)
1          C1-C2-C4-N5 -170°; C2-C4-N5-C6 66°; C4-N5-C6-O7 18°; N5-C6-C8-C9 86°; C6-C8-C9-C10 -78°; hydrogen bond N5-H···O12 2.03 Å      0.0
2          C1-C2-C4-N5 -179°; C2-C4-N5-C6 176°; C4-N5-C6-O7 -1°; N5-C6-C8-C9 -171°; C6-C8-C9-C10 -172°; hydrogen bond N5-H···O14 2.15 Å  4.4
3          C1-C2-C4-N5 177°; C2-C4-N5-C6 -176°; C4-N5-C6-O7 -3°; N5-C6-C8-C9 -180°; C6-C8-C9-C10 -77°; hydrogen bond N5-H···O14 2.24 Å   4.6